# Calculated bond lengths and angles (isolated molecules, atoms numbered as in the SMILES, hydrogens last)

## O=[N+]([O-])c1ccc(C2=CCC[C@H]2Cl)cc1

bond,length (Å)
O1=N2,1.223
N2-O3,1.222
N2-C4,1.466
C4:C5,1.384
C5:C6,1.389
C6:C7,1.399
C7-C8,1.467
C8=C9,1.343
C9-C10,1.500
C10-C11,1.534
C11-C12,1.526
C12-Cl13,1.815
C7:C14,1.402
C14:C15,1.383
C15:C4,1.388
C12-C8,1.506

angle,value (degrees)
O1-N2-O3,124.8
O1-N2-C4,117.6
O3-N2-C4,117.7
N2-C4-C5,119.0
N2-C4-C15,118.9
C5-C4-C15,122.1
C4-C5-C6,118.7
C5-C6-C7,121.0
C6-C7-C8,120.7
C6-C7-C14,118.5
C8-C7-C14,120.8
C7-C8-C9,127.5
C7-C8-C12,123.0
C9-C8-C12,109.5

## CC(C)(C)[C@]1(C)CC[C@@H]2N[C@H]2O1

bond,length (Å)
C1-C2,1.532
C2-C3,1.531
C2-C4,1.531
C2-C5,1.560
C5-C6,1.526
C5-C7,1.591
C7-C8,1.583
C8-C9,1.499
C9-N10,1.497
N10-C11,1.468
C11-O12,1.390
O12-C5,1.493
C11-C9,1.449

angle,value (degrees)
C1-C2-C3,108.4
C1-C2-C4,107.6
C1-C2-C5,109.7
C3-C2-C4,108.5
C3-C2-C5,112.0
C4-C2-C5,110.5
C2-C5-C6,111.8
C2-C5-C7,109.8
C2-C5-O12,104.4
C6-C5-C7,109.2
C6-C5-O12,106.0
C7-C5-O12,115.5
C5-C7-C8,119.5
C7-C8-C9,100.5

## CC(C)(C)[C@]1(C)CC[C@@H]2N[C@@H]2O1

bond,length (Å)
C1-C2,1.532
C2-C3,1.531
C2-C4,1.530
C2-C5,1.556
C5-C6,1.528
C5-C7,1.533
C7-C8,1.525
C8-C9,1.503
C9-N10,1.479
N10-C11,1.461
C11-O12,1.381
O12-C5,1.444
C11-C9,1.478

angle,value (degrees)
C1-C2-C3,107.7
C1-C2-C4,108.3
C1-C2-C5,110.7
C3-C2-C4,108.8
C3-C2-C5,110.5
C4-C2-C5,110.8
C2-C5-C6,112.2
C2-C5-C7,112.1
C2-C5-O12,104.5
C6-C5-C7,110.4
C6-C5-O12,108.2
C7-C5-O12,109.3
C5-C7-C8,111.8
C7-C8-C9,110.0